**Bond lengths and angles, computed (isolated molecules, atoms numbered as in the SMILES, hydrogens last)**

CCc1cccc(S(=O)(=O)Nc2ocnc2[Si](C)(C)C)n1:

bond	length (Å)
C1-C2	1.527
C2-C3	1.500
C3:C4	1.398
C4:C5	1.386
C5:C6	1.391
C6:C7	1.384
C7-S8	1.779
S8=O9	1.425
S8=O10	1.421
S8-N11	1.655
N11-C12	1.392
C12:O13	1.377
O13:C14	1.351
C14:N15	1.287
N15:C16	1.412
C16-Si17	1.877
Si17-C18	1.864
Si17-C19	1.862
Si17-C20	1.862
C7:N21	1.328
N21:C3	1.336
C16:C12	1.355
C1-H22	1.089
C1-H23	1.088
C1-H24	1.090
C2-H25	1.090
C2-H26	1.090
C4-H27	1.081
C5-H28	1.081
C6-H29	1.079
N11-H30	1.012
C14-H31	1.076
C18-H32	1.091
C18-H33	1.091
C18-H34	1.090
C19-H35	1.090
C19-H36	1.092
C19-H37	1.089
C20-H38	1.091
C20-H39	1.090
C20-H40	1.091

angle	value (degrees)
C1-C2-C3	111.2
C2-C3-C4	122.1
C2-C3-N21	116.4
C4-C3-N21	121.5
C3-C4-C5	119.8
C4-C5-C6	119.0
C5-C6-C7	116.5
C6-C7-S8	120.1
C6-C7-N21	125.7
S8-C7-N21	114.2
C7-S8-O9	107.0
C7-S8-O10	109.3
C7-S8-N11	104.3
O9-S8-O10	122.1

CCc1cccc(S(N)(=O)=O)c1:

bond	length (Å)
C1-C2	1.528
C2-C3	1.504
C3:C4	1.395
C4:C5	1.391
C5:C6	1.389
C6:C7	1.391
C7-S8	1.766
S8-N9	1.638
S8=O10	1.424
S8=O11	1.425
C7:C12	1.390
C12:C3	1.394
C1-H13	1.089
C1-H14	1.089
C1-H15	1.089
C2-H16	1.091
C2-H17	1.091
C4-H18	1.083
C5-H19	1.081
C6-H20	1.080
N9-H21	1.010
N9-H22	1.009
C12-H23	1.082

angle	value (degrees)
C1-C2-C3	111.7
C2-C3-C4	121.0
C2-C3-C12	120.4
C4-C3-C12	118.5
C3-C4-C5	121.2
C4-C5-C6	120.2
C5-C6-C7	118.6
C6-C7-S8	119.4
C6-C7-C12	121.4
S8-C7-C12	119.2
C7-S8-N9	106.6
C7-S8-O10	107.6
C7-S8-O11	107.6
N9-S8-O10	105.8

CCc1cccc(S(N)(=O)=O)c1NC(=O)c1cnnc2scnc12:

bond	length (Å)
C1-C2	1.529
C2-C3	1.504
C3:C4	1.393
C4:C5	1.387
C5:C6	1.387
C6:C7	1.392
C7-S8	1.784
S8-N9	1.625
S8=O10	1.426
S8=O11	1.425
C7:C12	1.403
C12-N13	1.419
N13-C14	1.345
C14=O15	1.225
C14-C16	1.497
C16:C17	1.392
C17:N18	1.341
N18:N19	1.328
N19:C20	1.325
C20:S21	1.736
S21:C22	1.726
C22:N23	1.299
N23:C24	1.381
C12:C3	1.400
C24:C16	1.389
C24:C20	1.406
C1-H25	1.089
C1-H26	1.089
C1-H27	1.090
C2-H28	1.090
C2-H29	1.090
C4-H30	1.082
C5-H31	1.080
C6-H32	1.080
N9-H33	1.010
N9-H34	1.018
N13-H35	1.014
C17-H36	1.080
C22-H37	1.080

angle	value (degrees)
C1-C2-C3	112.4
C2-C3-C4	120.1
C2-C3-C12	121.1
C4-C3-C12	118.8
C3-C4-C5	121.2
C4-C5-C6	119.8
C5-C6-C7	120.1
C6-C7-S8	115.9
C6-C7-C12	119.9
S8-C7-C12	124.2
C7-S8-N9	106.7
C7-S8-O10	106.3
C7-S8-O11	108.0
N9-S8-O10	106.4